Calculated heats of reaction (isolated molecules, 298.15 K, ±3 kJ/mol):

| reaction | type | heat of reaction (kJ/mol) | Gibbs energy of reaction (kJ/mol) | log10 K |
| --- | --- | --- | --- | --- |
| CC(=O)OC(CCC#N)c1ccc(C)cc1 + nitric acid (O[N+](=O)[O-]) = CC(=O)OC(CCC#N)c1ccc(C)c([N+](=O)[O-])c1 + water (O) | nitration of the aromatic ring with nitric acid | -117.5 | -107.1 | 18.8 |
| CC(=O)OC(CCC#N)c1ccc(C)cc1 + chlorine (ClCl) = CC(=O)OC(c1ccc(C)cc1)C(Cl)CC#N + hydrogen chloride (Cl) | chlorination of a saturated carbon | -116.8 | -113.7 | 19.9 |
| CC(=O)OC(CCC#N)c1ccc(C)cc1 + chlorine (ClCl) = CC(=O)OC(CCC#N)c1ccc(CCl)cc1 + hydrogen chloride (Cl) | chlorination of a saturated carbon | -113.2 | -108.1 | 18.9 |
| CC(=O)OC(CCC#N)c1ccc(C)cc1 + chlorine (ClCl) = CC(=O)OC(CCC#N)c1ccc(C)cc1Cl + hydrogen chloride (Cl) | chlorination of the aromatic ring | -119.3 | -119.9 | 21.0 |
| C=Cc1cccc(Cl)n1 + water (O) = OCCc1cccc(Cl)n1 | addition of water to the C=C bond | -36.4 | 11.6 | -2.0 |
| C=Cc1cccc(Cl)n1 + 1,3-butadiene (C=CC=C) = Clc1cccc(C2CC=CCC2)n1 | Diels-Alder reaction with 1,3-butadiene | -159.4 | -98.1 | 17.2 |
| C=Cc1cccc(Cl)n1 + hydrogen chloride (Cl) = CC(Cl)c1cccc(Cl)n1 | addition of hydrogen chloride to the C=C bond | -57.6 | -12.5 | 2.2 |
| C=Cc1cccc(Cl)n1 + nitric acid (O[N+](=O)[O-]) = C=Cc1cc([N+](=O)[O-])cc(Cl)n1 + water (O) | nitration of the aromatic ring with nitric acid | -112.5 | -107.0 | 18.7 |
| COCSCSC + hydrogen peroxide (OO) = COCS(=O)CSC + water (O) | oxidation of the sulfur atom with hydrogen peroxide | -208.5 | -203.1 | 35.6 |
| COCSCSC + hydrogen peroxide (OO) = COCSCS(C)=O + water (O) | oxidation of the sulfur atom with hydrogen peroxide | -224.5 | -217.2 | 38.1 |
| COCSCSC + chlorine (ClCl) = COCSC(Cl)SC + hydrogen chloride (Cl) | chlorination of a saturated carbon | -118.1 | -115.9 | 20.3 |
| COCSCSC + chlorine (ClCl) = COCSCSCCl + hydrogen chloride (Cl) | chlorination of a saturated carbon | -124.4 | -120.8 | 21.2 |
| CC(=O)NCOC(=O)NCOC(C)=O + water (O) = CC(=O)NCO + CC(=O)OCNC(=O)O | hydrolysis of the C(=O)-O bond | 11.3 | 2.4 | -0.4 |
| CC(=O)NCOC(=O)NCOC(C)=O + chlorine (ClCl) = CC(=O)OCNC(=O)OCNC(=O)CCl + hydrogen chloride (Cl) | chlorination of a saturated carbon | -100.4 | -95.8 | 16.8 |
| CC(=O)NCOC(=O)NCOC(C)=O + chlorine (ClCl) = CC(=O)NC(Cl)OC(=O)NCOC(C)=O + hydrogen chloride (Cl) | chlorination of a saturated carbon | -108.9 | -107.5 | 18.8 |
| CC(=O)NCOC(=O)NCOC(C)=O + water (O) = CC(=O)NCOC(=O)NCO + acetic acid (CC(=O)O) | hydrolysis of the C(=O)-O bond | 11.5 | 3.2 | -0.6 |
| N#Cc1ccc(-c2cc(C3CC3)n[nH]2)cc1 + nitric acid (O[N+](=O)[O-]) = N#Cc1ccc(-c2[nH]nc(C3CC3)c2[N+](=O)[O-])cc1 + water (O) | nitration of the aromatic ring with nitric acid | -108.0 | -100.3 | 17.6 |
| N#Cc1ccc(-c2cc(C3CC3)n[nH]2)cc1 + hydrogen ([H][H]) = CC(C)c1cc(-c2ccc(C#N)cc2)[nH]n1 | opening of the three-membered ring with hydrogen | -154.2 | -121.5 | 21.3 |
| N#Cc1ccc(-c2cc(C3CC3)n[nH]2)cc1 + methane (C) = hydrogen cyanide (C#N) + Cc1ccc(-c2cc(C3CC3)n[nH]2)cc1 | exchange of groups with methane | 35.5 | 30.4 | -5.3 |
| N#Cc1ccc(-c2cc(C3CC3)n[nH]2)cc1 + chlorine (ClCl) = N#Cc1ccc(-c2cc(C3CC3Cl)n[nH]2)cc1 + hydrogen chloride (Cl) | chlorination of a saturated carbon | -119.1 | -116.3 | 20.4 |
| CC(C)c1ccc(Br)s1 + nitric acid (O[N+](=O)[O-]) = CC(C)c1cc([N+](=O)[O-])c(Br)s1 + water (O) | nitration of the aromatic ring with nitric acid | -106.8 | -100.3 | 17.6 |
| CC(C)c1ccc(Br)s1 + methane (C) = propane (CCC) + Cc1ccc(Br)s1 | exchange of groups with methane | 18.3 | 9.5 | -1.7 |
| CC(C)c1ccc(Br)s1 + hydrogen chloride (Cl) = CC(C)c1ccc(Cl)s1 + hydrogen bromide (Br) | exchange of bromine for chlorine | 7.1 | 7.2 | -1.3 |
| CC(C)c1ccc(Br)s1 + chlorine (ClCl) = CC(C)c1cc(Cl)c(Br)s1 + hydrogen chloride (Cl) | chlorination of the aromatic ring | -114.5 | -112.2 | 19.7 |
| COC1CCN([N+](=O)[O-])CC1 + chlorine (ClCl) = COC1CCN([N+](=O)[O-])CC1Cl + hydrogen chloride (Cl) | chlorination of a saturated carbon | -118.1 | -116.1 | 20.3 |
| COC1CCN([N+](=O)[O-])CC1 + chlorine (ClCl) = COC1(Cl)CCN([N+](=O)[O-])CC1 + hydrogen chloride (Cl) | chlorination of a saturated carbon | -145.0 | -139.9 | 24.5 |
| C1=CC(Cc2ccccc2)C=C1 + methane (C) = CC1C=CC=C1 + toluene (Cc1ccccc1) | exchange of groups with methane | 13.9 | 2.3 | -0.4 |
| C1=CC(Cc2ccccc2)C=C1 + hydrogen chloride (Cl) = ClC1C=CC(Cc2ccccc2)C1 | addition of hydrogen chloride to the C=C bond | -50.4 | -4.8 | 0.8 |
| C1=CC(Cc2ccccc2)C=C1 + ethylene (C=C) = C1=CC2CCC1C2Cc1ccccc1 | Diels-Alder reaction with ethylene | -107.5 | -48.1 | 8.4 |
| C1=CC(Cc2ccccc2)C=C1 + nitric acid (O[N+](=O)[O-]) = O=[N+]([O-])c1cccc(CC2C=CC=C2)c1 + water (O) | nitration of the aromatic ring with nitric acid | -129.1 | -122.2 | 21.4 |
| O=C(NCF)Nc1ccc(Cl)cc1 + water (O) = Nc1ccc(Cl)cc1 + O=C(O)NCF | hydrolysis of the C(=O)-N bond | -2.1 | -9.2 | 1.6 |
| O=C(NCF)Nc1ccc(Cl)cc1 + chlorine (ClCl) = O=C(Nc1ccc(Cl)cc1)NC(F)Cl + hydrogen chloride (Cl) | chlorination of a saturated carbon | -120.2 | -118.3 | 20.7 |
| O=C(NCF)Nc1ccc(Cl)cc1 + nitric acid (O[N+](=O)[O-]) = O=C(NCF)Nc1ccc(Cl)c([N+](=O)[O-])c1 + water (O) | nitration of the aromatic ring with nitric acid | -97.3 | -90.6 | 15.9 |
| O=C(NCF)Nc1ccc(Cl)cc1 + chlorine (ClCl) = O=C(NCF)Nc1ccc(Cl)c(Cl)c1 + hydrogen chloride (Cl) | chlorination of the aromatic ring | -113.2 | -110.1 | 19.3 |
| CN(C)C(CCN)CCC(C)(C)C + methane (C) = neopentane (CC(C)(C)C) + CCC(CCN)N(C)C | exchange of groups with methane | 8.1 | 1.8 | -0.3 |
| CN(C)C(CCN)CCC(C)(C)C + chlorine (ClCl) = CN(C)C(CCN)CCC(C)(C)CCl + hydrogen chloride (Cl) | chlorination of a saturated carbon | -121.0 | -119.2 | 20.9 |
| CN(C)C(CCN)CCC(C)(C)C + chlorine (ClCl) = CN(C)C(CCN)CC(Cl)C(C)(C)C + hydrogen chloride (Cl) | chlorination of a saturated carbon | -129.5 | -126.5 | 22.2 |
| NCc1ccc(C=O)[nH]1 + nitric acid (O[N+](=O)[O-]) = NCc1[nH]c(C=O)cc1[N+](=O)[O-] + water (O) | nitration of the aromatic ring with nitric acid | -130.3 | -124.3 | 21.8 |
| NCc1ccc(C=O)[nH]1 + hydrogen cyanide (C#N) = N#CC(O)c1ccc(CN)[nH]1 | addition of hydrogen cyanide to the carbonyl group | -23.0 | 22.1 | -3.9 |
| NCc1ccc(C=O)[nH]1 + chlorine (ClCl) = NC(Cl)c1ccc(C=O)[nH]1 + hydrogen chloride (Cl) | chlorination of a saturated carbon | -139.1 | -135.7 | 23.8 |
| NCc1ccc(C=O)[nH]1 + methane (C) = formaldehyde (C=O) + Cc1ccc(CN)[nH]1 | exchange of groups with methane | 70.5 | 63.0 | -11.0 |
| C#CC1CC(CN)CO1 + hydrogen ([H][H]) = C=CC1CC(CN)CO1 | hydrogenation of the C#C bond to C=C | -177.6 | -138.8 | 24.3 |
| C#CC1CC(CN)CO1 + chlorine (ClCl) = C#CC1CC(Cl)(CN)CO1 + hydrogen chloride (Cl) | chlorination of a saturated carbon | -133.2 | -130.7 | 22.9 |
| C#CC1CC(CN)CO1 + chlorine (ClCl) = C#CC1CC(CN)C(Cl)O1 + hydrogen chloride (Cl) | chlorination of a saturated carbon | -146.6 | -144.2 | 25.3 |
| C#CC1CC(CN)CO1 + methane (C) = C#CC1CC(C)CO1 + methylamine (CN) | exchange of groups with methane | 20.6 | 10.3 | -1.8 |